Calculated vibrations (gas phase, harmonic):

**CCCNC(=O)c1cccc(N)c1, C10H14N2O**

Harmonic vibrations (cm^-1): 31, 46, 67, 102, 147, 174, 225, 241, 264, 285, 296, 361, 389, 419, 462, 489, 497, 537, 576, 634, 678, 698, 753, 779, 796, 811, 882, 891, 898, 912, 955, 983, 1007, 1014, 1082, 1093, 1118, 1138, 1166, 1173, 1188, 1264, 1291, 1313, 1330, 1346, 1352, 1385, 1402, 1422, 1480, 1492, 1496, 1509, 1516, 1527, 1558, 1636, 1654, 1672, 1728, 3032, 3046, 3055, 3089, 3110, 3118, 3121, 3174, 3187, 3188, 3203, 3569, 3659, 3673
Zero-point energy: 144.2 kcal/mol
Entropy at 298.15 K (vibrations below 60 cm^-1 counted as 60): 471.9 J/(mol K)
Rotational constants (GHz): 1.684, 0.383, 0.358

**CCCNC(=O)c1cccc(NC(C)=O)c1, C12H16N2O2**

Harmonic vibrations (cm^-1): 13, 24, 39, 43, 65, 78, 86, 122, 162, 201, 241, 259, 264, 321, 330, 350, 372, 415, 463, 486, 498, 522, 537, 569, 632, 668, 691, 698, 760, 779, 805, 819, 883, 906, 921, 926, 959, 972, 998, 1003, 1016, 1031, 1058, 1083, 1112, 1121, 1165, 1175, 1184, 1252, 1270, 1286, 1304, 1320, 1331, 1356, 1386, 1402, 1408, 1422, 1462, 1479, 1481, 1495, 1499, 1509, 1511, 1516, 1554, 1582, 1644, 1656, 1727, 1754, 3033, 3045, 3056, 3059, 3089, 3110, 3117, 3119, 3143, 3150, 3167, 3198, 3219, 3248, 3643, 3660
Zero-point energy: 168.0 kcal/mol
Entropy at 298.15 K (vibrations below 60 cm^-1 counted as 60): 550.3 J/(mol K)
Rotational constants (GHz): 0.753, 0.288, 0.225

**CCCNC(=O)c1cccc(S(C)(=O)=O)c1, C11H15NO3S**

Harmonic vibrations (cm^-1): 25, 28, 47, 66, 80, 105, 125, 162, 198, 222, 238, 262, 263, 293, 318, 329, 362, 407, 417, 444, 476, 497, 515, 539, 577, 665, 697, 738, 753, 780, 790, 833, 852, 884, 932, 940, 965, 975, 978, 999, 1014, 1016, 1080, 1105, 1116, 1128, 1173, 1176, 1183, 1200, 1283, 1301, 1314, 1332, 1342, 1352, 1379, 1386, 1403, 1423, 1448, 1459, 1462, 1482, 1495, 1508, 1510, 1516, 1562, 1624, 1646, 1732, 3034, 3047, 3059, 3059, 3089, 3111, 3120, 3124, 3165, 3175, 3196, 3197, 3208, 3216, 3654
Zero-point energy: 157.8 kcal/mol
Entropy at 298.15 K (vibrations below 60 cm^-1 counted as 60): 543.5 J/(mol K)
Rotational constants (GHz): 0.865, 0.234, 0.206